# Computed heats of reaction (isolated molecules, 298.15 K, ±0.03 eV)

reaction: type; heat of reaction (eV)
N#Cc1coc(F)n1 + O[N+](=O)[O-] -> N#Cc1nc(F)oc1[N+](=O)[O-] + O: nitration of the aromatic ring with nitric acid; -0.709
N#Cc1coc(F)n1 + ClCl -> N#Cc1nc(F)oc1Cl + Cl: chlorination of the aromatic ring; -1.029
N#Cc1coc(F)n1 + O -> NC(=O)c1coc(F)n1: addition of water to the C≡N bond; -1.067
N#Cc1coc(F)n1 + C -> C#N + Cc1coc(F)n1: exchange of groups with methane; 0.088
N#Cc1coc(N)n1 + C -> C#N + Cc1coc(N)n1: exchange of groups with methane; 0.209
N#Cc1coc(N)n1 + ClCl -> N#Cc1nc(N)oc1Cl + Cl: chlorination of the aromatic ring; -1.053
N#Cc1coc(N)n1 + O[N+](=O)[O-] -> N#Cc1nc(N)oc1[N+](=O)[O-] + O: nitration of the aromatic ring with nitric acid; -0.850
N#Cc1coc(N)n1 + O -> NC(=O)c1coc(N)n1: addition of water to the C≡N bond; -1.002
N#Cc1coc(O)n1 + ClCl -> N#Cc1nc(O)oc1Cl + Cl: chlorination of the aromatic ring; -1.041
N#Cc1coc(O)n1 + O -> NC(=O)c1coc(O)n1: addition of water to the C≡N bond; -1.013
N#Cc1coc(O)n1 + O[N+](=O)[O-] -> N#Cc1nc(O)oc1[N+](=O)[O-] + O: nitration of the aromatic ring with nitric acid; -0.777
N#Cc1coc(O)n1 + C -> C#N + Cc1coc(O)n1: exchange of groups with methane; 0.161
N#Cc1nc(Br)co1 + O[N+](=O)[O-] -> N#Cc1nc(Br)c([N+](=O)[O-])o1 + O: nitration of the aromatic ring with nitric acid; -0.738
N#Cc1nc(Br)co1 + O -> NC(=O)c1nc(Br)co1: addition of water to the C≡N bond; -1.109
N#Cc1nc(Br)co1 + C -> C#N + Cc1nc(Br)co1: exchange of groups with methane; -0.149
N#Cc1nc(Br)co1 + Cl -> N#Cc1nc(Cl)co1 + Br: exchange of bromine for chlorine; 0.041
N#Cc1nc(Br)co1 + ClCl -> N#Cc1nc(Br)c(Cl)o1 + Cl: chlorination of the aromatic ring; -1.048
N#Cc1nc(Cc2ccccc2)co1 + O -> NC(=O)c1nc(Cc2ccccc2)co1: addition of water to the C≡N bond; -1.050
N#Cc1nc(Cc2ccccc2)co1 + C -> Cc1ccccc1 + Cc1coc(C#N)n1: exchange of groups with methane; 0.117
N#Cc1nc(Cc2ccccc2)co1 + ClCl -> N#Cc1nc(Cc2cccc(Cl)c2)co1 + Cl: chlorination of the aromatic ring; -1.231
N#Cc1nc(Cc2ccccc2)co1 + ClCl -> N#Cc1nc(Cc2ccc(Cl)cc2)co1 + Cl: chlorination of the aromatic ring; -1.224
N#Cc1nc(Cc2ccccc2)co1 + C -> C#N + Cc1nc(Cc2ccccc2)co1: exchange of groups with methane; -0.056
N#Cc1nc(Cc2ccccc2)co1 + O[N+](=O)[O-] -> N#Cc1nc(Cc2ccccc2)c([N+](=O)[O-])o1 + O: nitration of the aromatic ring with nitric acid; -0.877
N#Cc1nc(Cc2ccccc2)co1 + ClCl -> N#Cc1nc(C(Cl)c2ccccc2)co1 + Cl: chlorination of a saturated carbon; -1.142
N#Cc1nc(Cc2ccccc2)co1 + O[N+](=O)[O-] -> N#Cc1nc(Cc2ccc([N+](=O)[O-])cc2)co1 + O: nitration of the aromatic ring with nitric acid; -1.269
N#Cc1nc(Cl)co1 + ClCl -> N#Cc1nc(Cl)c(Cl)o1 + Cl: chlorination of the aromatic ring; -1.043
N#Cc1nc(Cl)co1 + O[N+](=O)[O-] -> N#Cc1nc(Cl)c([N+](=O)[O-])o1 + O: nitration of the aromatic ring with nitric acid; -0.734
N#Cc1nc(Cl)co1 + O -> NC(=O)c1nc(Cl)co1: addition of water to the C≡N bond; -1.109
N#Cc1nc(Cl)co1 + C -> C#N + Cc1nc(Cl)co1: exchange of groups with methane; -0.150